Conformers (calculated, isolated molecules, atoms numbered as in the SMILES, hydrogens last, from a machine-learned potential, ±0.004 eV)

**COc1ccc2c(N)c[nH]c2c1**

conformer: shape, ΔE (eV)
1: C1-O2-C3-C4 -180°; C6-C7-N8-H18 -48°, 0.000
2: C1-O2-C3-C4 0°; C6-C7-N8-H18 -171°, 0.029

**N#C[C@@H]1CCC[C@@H]1F**

1: differs in other angles, 0.000
2: differs in other angles, 0.056

**C#CC/C=C/C=N/[Si](C)(C)C**

1: C2-C3-C4-C5 0°; C4-C5-C6-N7 -180°; C6-N7-Si8-C9 -180°, 0.000
2: C2-C3-C4-C5 124°; C4-C5-C6-N7 180°; C6-N7-Si8-C9 178°, 0.019
3: C2-C3-C4-C5 123°; C4-C5-C6-N7 -5°; C6-N7-Si8-C9 120°, 0.061
4: C2-C3-C4-C5 0°; C4-C5-C6-N7 1°; C6-N7-Si8-C9 178°, 0.081

**C#CC/C=C/C=N\[Si](C)(C)C**

1: C2-C3-C4-C5 0°; C4-C5-C6-N7 -180°; C6-N7-Si8-C9 180°, 0.000
2: C2-C3-C4-C5 123°; C4-C5-C6-N7 179°; C6-N7-Si8-C9 63°, 0.051
3: C2-C3-C4-C5 -126°; C4-C5-C6-N7 179°; C6-N7-Si8-C9 64°, 0.051

**C#CC/C=C\C=N\[Si](C)(C)C**

1: C2-C3-C4-C5 -124°; C4-C5-C6-N7 -179°; C6-N7-Si8-C9 -122°, 0.000
2: C2-C3-C4-C5 126°; C4-C5-C6-N7 178°; C6-N7-Si8-C9 -2°, 0.000
3: C2-C3-C4-C5 118°; C4-C5-C6-N7 180°; C6-N7-Si8-C9 122°, 0.001

**CCO[C@@H]1CC[C@](NC(C)=O)(N(C)C)C1**

1: C1-C2-O3-C4 -65°; C2-O3-C4-C5 -143°; C6-C7-N8-C9 66°; C7-N8-C9-C10 -174°; C6-C7-N12-C13 -48°, 0.000
2: C1-C2-O3-C4 69°; C2-O3-C4-C5 -95°; C6-C7-N8-C9 149°; C7-N8-C9-C10 -179°; C6-C7-N12-C13 59°, 0.029
3: C1-C2-O3-C4 177°; C2-O3-C4-C5 -172°; C6-C7-N8-C9 63°; C7-N8-C9-C10 -179°; C6-C7-N12-C13 -173°, 0.041
4: C1-C2-O3-C4 -73°; C2-O3-C4-C5 -153°; C6-C7-N8-C9 -41°; C7-N8-C9-C10 179°; C6-C7-N12-C13 -171°, 0.050
5: C1-C2-O3-C4 -178°; C2-O3-C4-C5 -70°; C6-C7-N8-C9 58°; C7-N8-C9-C10 173°; C6-C7-N12-C13 55°, 0.079